Computed binding of pairs of molecules (isolated molecules, best geometry found, against the relaxed molecules far apart, ±0.4 kJ/mol)

| pair | binding energy (kJ/mol) |
| --- | --- |
| N[C@@H]1CC[C@@H]1S with benzonitrile (N#Cc1ccccc1) | 17.6 |
| ammonia (N) with hydrogen cyanide (C#N) | 27.1 |
| COC[C@@H](C)F with hydrogen chloride (Cl) | 27.2 |